Geometry (computed, gas phase, Å, at the energy minimum):

**CP(C)[C@@H]1C[C@H]2CC[C@@H](N)C[C@H]2C1, C11H22NP**

35
C11H22NP
C -3.57 -0.67 -1.88
P -1.91 -1.46 -2.00
C -1.39 -0.78 -3.63
C -0.96 -0.34 -0.89
C 0.55 -0.69 -0.88
C 0.87 -1.09 0.57
C 2.32 -0.87 1.00
C 2.65 0.61 1.17
C 1.67 1.29 2.12
N 2.00 2.70 2.23
C 0.25 1.14 1.57
C -0.15 -0.32 1.41
C -1.43 -0.47 0.58
H -3.99 -0.84 -0.89
H -4.24 -1.12 -2.61
H -3.52 0.41 -2.07
H -0.34 -1.01 -3.80
H -1.53 0.30 -3.68
H -1.98 -1.25 -4.42
H -1.11 0.69 -1.23
H 0.79 -1.49 -1.57
H 1.13 0.18 -1.18
H 0.64 -2.16 0.67
H 2.49 -1.38 1.95
H 3.00 -1.32 0.27
H 3.67 0.72 1.56
H 2.62 1.14 0.22
H 1.72 0.76 3.08
H 2.93 2.82 2.62
H 1.36 3.16 2.87
H -0.46 1.64 2.24
H 0.21 1.66 0.61
H -0.26 -0.77 2.40
H -1.85 -1.46 0.75
H -2.19 0.26 0.84

Rotational constants (GHz): 1.502, 0.352, 0.331

**C=CO[C@@H](/C=C/CCl)P(C)C, C8H14ClOP**

25
C8H14ClOP
C -2.90 -0.53 -0.31
C -1.83 -1.24 -0.67
O -0.53 -0.83 -0.73
C -0.27 0.54 -0.48
C -0.22 0.88 0.97
C -0.19 -0.02 1.96
C -0.10 0.37 3.39
Cl 1.43 -0.24 4.11
P 1.35 1.05 -1.27
C 2.42 -0.30 -0.65
C 1.02 0.44 -2.97
H -3.86 -1.01 -0.34
H -2.84 0.49 0.04
H -1.90 -2.27 -0.99
H -1.04 1.15 -0.97
H -0.15 1.94 1.20
H -0.24 -1.08 1.73
H -0.10 1.45 3.52
H -0.89 -0.07 3.99
H 3.40 -0.21 -1.11
H 2.54 -0.20 0.43
H 2.00 -1.28 -0.87
H 0.27 1.06 -3.45
H 1.94 0.51 -3.55
H 0.68 -0.60 -2.97

Rotational constants (GHz): 1.034, 0.472, 0.362

**CCCC(=O)C[C@@H](O)c1ccc(F)cc1, C12H15FO2**

30
C12H15FO2
C 3.39 2.67 1.38
C 3.76 1.20 1.24
C 2.80 0.44 0.34
C 1.42 0.26 0.93
O 1.21 0.38 2.12
C 0.32 -0.11 -0.04
C -0.96 -0.57 0.65
O -1.49 0.46 1.46
C -2.00 -0.96 -0.38
C -1.95 -2.22 -0.97
C -2.87 -2.58 -1.95
C -3.83 -1.66 -2.32
F -4.72 -2.00 -3.27
C -3.91 -0.40 -1.75
C -2.98 -0.05 -0.77
H 3.38 3.16 0.40
H 2.40 2.78 1.83
H 4.10 3.19 2.01
H 4.77 1.11 0.83
H 3.77 0.73 2.22
H 2.70 0.93 -0.63
H 3.17 -0.57 0.13
H 0.11 0.77 -0.65
H 0.69 -0.88 -0.72
H -0.73 -1.45 1.26
H -0.80 0.65 2.11
H -1.20 -2.93 -0.65
H -2.85 -3.55 -2.41
H -4.68 0.28 -2.07
H -3.03 0.92 -0.30

Rotational constants (GHz): 1.738, 0.213, 0.207

**N#C[C@@H]1CCS[C@@H]1C(F)F, C6H7F2NS**

17
C6H7F2NS
N 1.06 -0.03 -2.56
C 0.34 -0.21 -1.67
C -0.58 -0.40 -0.54
C -1.38 0.88 -0.31
C -0.40 1.91 0.23
S 0.67 1.01 1.40
C 0.19 -0.64 0.77
C 1.40 -1.52 0.62
F 1.96 -1.73 1.83
F 1.00 -2.74 0.16
H -1.21 -1.25 -0.76
H -2.15 0.67 0.43
H -1.87 1.23 -1.22
H 0.21 2.33 -0.57
H -0.89 2.72 0.76
H -0.48 -1.12 1.48
H 2.15 -1.12 -0.06

Rotational constants (GHz): 1.507, 1.054, 0.759